## Enthalpies of isomers, computed (isolated molecules, 298.15 K)

### C11H11NO2 (±0.6 kcal/mol)

| isomer | ΔH relative to the lowest isomer listed (kcal/mol) |
| --- | --- |
| COC(=O)/C=C/C=C/c1ccncc1 | 2.4 |
| OCCc1ccc(-c2ccncc2)o1 | 0.0 |

### C15H21NO (±0.3 kcal/mol)

| isomer | ΔH relative to the lowest isomer listed (kcal/mol) |
| --- | --- |
| c1ccc(CCC[C@@]23NC[C@@H]2CCCO3)cc1 | 0.0 |
| c1ccc(CCC[C@@]23NC[C@H]2CCCO3)cc1 | 16.9 |